# Computed geometry (isolated molecules, Å, at the energy minimum)

## CC(=O)NC[C@H](C#N)[C@H]1CO1, C7H10N2O2

21
C7H10N2O2
C -2.3499 0.0477 -2.6009
C -1.0421 -0.1479 -1.8798
O -0.4280 -1.1997 -1.9066
N -0.5782 0.9280 -1.1830
C 0.6066 0.8112 -0.3687
C 0.3809 -0.0354 0.8945
C -0.7176 0.5263 1.6849
N -1.5728 1.0151 2.2909
C 1.6394 -0.0968 1.7258
C 2.0581 -1.3346 2.3747
O 2.6798 -0.8855 1.1643
H -2.2513 -0.3509 -3.6066
H -3.1175 -0.5271 -2.0860
H -2.6582 1.0895 -2.6483
H -1.1794 1.7219 -1.0590
H 0.9354 1.8116 -0.0919
H 1.3902 0.3269 -0.9473
H 0.1087 -1.0426 0.5761
H 1.9671 0.8484 2.1471
H 1.4419 -2.2177 2.2669
H 2.6869 -1.2885 3.2531

Rotational constants (GHz): 1.733, 0.683, 0.555

## CC(=O)NC[C@H](C#N)C=O, C6H8N2O2

18
C6H8N2O2
C 2.0749 -1.8226 0.8976
C 1.2137 -0.5882 0.9508
O 1.6610 0.5143 1.2209
N -0.1061 -0.7691 0.6727
C -0.9908 0.3669 0.6055
C -0.7374 1.2031 -0.6538
C -1.5065 2.4476 -0.6429
N -2.1494 3.4087 -0.6470
C -1.0697 0.4393 -1.9301
O -1.4447 -0.7045 -1.9279
H 1.4956 -2.7401 0.8280
H 2.7345 -1.7494 0.0351
H 2.6948 -1.8489 1.7894
H -0.4109 -1.6337 0.2643
H -0.8231 0.9938 1.4777
H -2.0177 0.0115 0.6124
H 0.3242 1.4693 -0.6848
H -0.9424 1.0020 -2.8680

Rotational constants (GHz): 2.246, 0.829, 0.673

## CC(=O)O[C@H](C#N)CBr, C5H6BrNO2

15
C5H6BrNO2
C 1.3121 -0.3771 -2.2064
C 0.6493 0.4631 -1.1632
O 0.5447 1.6572 -1.1585
O 0.1532 -0.3237 -0.1646
C -0.5080 0.3750 0.8807
C 0.4786 0.8407 1.8724
N 1.2334 1.1707 2.6830
C -1.4681 -0.5870 1.5491
Br -2.8894 -1.0695 0.3344
H 0.5976 -1.0926 -2.6068
H 1.6900 0.2630 -2.9948
H 2.1266 -0.9380 -1.7535
H -1.0306 1.2412 0.4776
H -1.9284 -0.1215 2.4138
H -0.9609 -1.5014 1.8368

Rotational constants (GHz): 1.467, 0.690, 0.512

## CC(=O)O[C@H](C#N)CCN, C6H10N2O2

20
C6H10N2O2
C -0.7826 3.3976 -0.0010
C -0.3176 2.0337 -0.4050
O 0.5556 1.7873 -1.1937
O -1.0195 1.0778 0.2485
C -0.6524 -0.2694 -0.0825
C -1.8366 -1.0936 0.1874
N -2.7371 -1.7808 0.4154
C 0.5390 -0.7267 0.7482
C 0.9632 -2.1467 0.4085
N 1.2707 -2.2456 -1.0157
H -1.8460 3.4972 -0.2058
H -0.2205 4.1441 -0.5499
H -0.6383 3.5297 1.0691
H -0.4098 -0.3362 -1.1405
H 1.3560 -0.0343 0.5408
H 0.2864 -0.6498 1.8058
H 0.1429 -2.8330 0.6220
H 1.7949 -2.4249 1.0634
H 1.4444 -3.2051 -1.2785
H 2.1074 -1.7212 -1.2366

Rotational constants (GHz): 1.857, 0.885, 0.671

## CC(=O)O[C@H](C#N)CN, C5H8N2O2

17
C5H8N2O2
C 0.2521 -2.2893 -1.6347
C 0.0856 -1.7029 -0.2688
O -0.1344 -2.3047 0.7451
O 0.2124 -0.3476 -0.3072
C 0.0318 0.3130 0.9473
C -1.4041 0.3989 1.2604
N -2.5283 0.5372 1.4910
C 0.6405 1.7086 0.8144
N 0.0441 2.5662 -0.1848
H -0.5563 -1.9410 -2.2744
H 1.1903 -1.9562 -2.0718
H 0.2287 -3.3703 -1.5640
H 0.5232 -0.2585 1.7340
H 0.5771 2.1947 1.7874
H 1.6962 1.5710 0.5826
H -0.9240 2.7593 0.0361
H 0.0650 2.1217 -1.0924

Rotational constants (GHz): 2.402, 1.165, 0.928

## CC(=O)O[C@H](C#N)COc1ccccc1, C11H11NO3

26
C11H11NO3
C 0.4645 0.8680 -4.2562
C 0.3297 1.7359 -3.0462
O -0.1424 2.8377 -3.0026
O 0.8295 1.1039 -1.9481
C 0.7410 1.8442 -0.7361
C 1.8760 2.7753 -0.6289
N 2.7850 3.4794 -0.5148
C 0.7717 0.8565 0.4104
O -0.4529 0.1664 0.3670
C -0.6523 -0.8049 1.3081
C 0.2721 -1.1404 2.2907
C -0.0422 -2.1482 3.2032
C -1.2579 -2.8106 3.1409
C -2.1755 -2.4620 2.1508
C -1.8781 -1.4658 1.2365
H 0.0573 1.3874 -5.1156
H 1.5146 0.6355 -4.4193
H -0.0625 -0.0696 -4.0943
H -0.1856 2.4160 -0.7188
H 0.8850 1.4028 1.3507
H 1.6181 0.1767 0.2861
H 1.2245 -0.6381 2.3621
H 0.6784 -2.4079 3.9656
H -1.4929 -3.5878 3.8531
H -3.1280 -2.9690 2.0923
H -2.5772 -1.1815 0.4633

Rotational constants (GHz): 1.207, 0.277, 0.239